## Computed conformers of C1C[C@H]2NNC[C@H]2N1 (gas phase, atoms numbered as in the SMILES, hydrogens last, ±0.4 kJ/mol)

| conformer | shape | ΔE (kJ/mol) |
| --- | --- | --- |
| 1 | differs in other angles | 0.00 |
| 2 | differs in other angles | 10.31 |
| 3 | differs in other angles | 21.95 |
| 4 | differs in other angles | 30.17 |